**Computed effects of one substituent (gas phase, 298.15 K, ±2 kJ/mol)**

**Bond dissociation enthalpy**

substituent	molecule	product	bond dissociation enthalpy (kJ/mol)
bromo	Clc1ccc(-c2ccc(Br)[nH]2)cc1	Clc1ccc(C2=CC=C(Br)[N]2)cc1 + [H]	350
2-hydroxyethyl	OCCc1ccc(-c2ccc(Cl)cc2)[nH]1	OCCC1=CC=C(c2ccc(Cl)cc2)[N]1 + [H]	354
isopropyl	CC(C)c1ccc(-c2ccc(Cl)cc2)[nH]1	CC(C)C1=CC=C(c2ccc(Cl)cc2)[N]1 + [H]	357
tert-butyl	CC(C)(C)c1ccc(-c2ccc(Cl)cc2)[nH]1	CC(C)(C)C1=CC=C(c2ccc(Cl)cc2)[N]1 + [H]	357
H	Clc1ccc(-c2ccc[nH]2)cc1	Clc1ccc(C2=CC=C[N]2)cc1 + [H]	368
methylsulfinyl	CS(=O)c1ccc(-c2ccc(Cl)cc2)[nH]1	CS(=O)C1=CC=C(c2ccc(Cl)cc2)[N]1 + [H]	368

**Deprotonation enthalpy**

substituent	molecule	product	deprotonation enthalpy (kJ/mol)
nitro	O=CCNC(=O)NC[N+](=O)[O-]	O=CC[N-]C(=O)NC[N+](=O)[O-]	1425
chloro	O=CCNC(=O)NCCl	O=CC[N-]C(=O)NCCl	1437
mercapto	O=CCNC(=O)NCS	O=CC[N-]C(=O)NCS	1446
fluoro	O=CCNC(=O)NCF	O=CC[N-]C(=O)NCF	1448
methylthio	CSCNC(=O)NCC=O	CSCNC(=O)[N-]CC=O	1450
acetyl	CC(=O)CNC(=O)NCC=O	CC(=O)CNC(=O)[N-]CC=O	1450
methoxy	COCNC(=O)NCC=O	COCNC(=O)[N-]CC=O	1454
benzyl	O=CCNC(=O)NCCc1ccccc1	O=CC[N-]C(=O)NCCc1ccccc1	1457
ethynyl	C#CCNC(=O)NCC=O	C#CCNC(=O)[N-]CC=O	1458
methoxycarbonyl	COC(=O)CNC(=O)NCC=O	COC(=O)CNC(=O)[N-]CC=O	1460
phenyl	O=CCNC(=O)NCc1ccccc1	O=CC[N-]C(=O)NCc1ccccc1	1460
H	CNC(=O)NCC=O	CNC(=O)[N-]CC=O	1476

substituent	molecule	product	deprotonation enthalpy (kJ/mol)
carboxy	CCC(NC(=O)c1ccccc1)C(=O)O	CCC([N-]C(=O)c1ccccc1)C(=O)O	1394
nitro	CCC(NC(=O)c1ccccc1)[N+](=O)[O-]	CCC([N-]C(=O)c1ccccc1)[N+](=O)[O-]	1416
cyano	CCC(C#N)NC(=O)c1ccccc1	CCC(C#N)[N-]C(=O)c1ccccc1	1416
chloro	CCC(Cl)NC(=O)c1ccccc1	CCC(Cl)[N-]C(=O)c1ccccc1	1428
trifluoromethyl	CCC(NC(=O)c1ccccc1)C(F)(F)F	CCC([N-]C(=O)c1ccccc1)C(F)(F)F	1431
acetamido	CCC(NC(C)=O)NC(=O)c1ccccc1	CCC([N-]C(=O)c1ccccc1)NC(C)=O	1432
methylthio	CCC(NC(=O)c1ccccc1)SC	CCC([N-]C(=O)c1ccccc1)SC	1446
ethynyl	C#CC(CC)NC(=O)c1ccccc1	C#CC(CC)[N-]C(=O)c1ccccc1	1454
phenyl	CCC(NC(=O)c1ccccc1)c1ccccc1	CCC([N-]C(=O)c1ccccc1)c1ccccc1	1454
methoxycarbonyl	CCC(NC(=O)c1ccccc1)C(=O)OC	CCC([N-]C(=O)c1ccccc1)C(=O)OC	1459
dimethylamino	CCC(NC(=O)c1ccccc1)N(C)C	CCC([N-]C(=O)c1ccccc1)N(C)C	1461
vinyl	C=CC(CC)NC(=O)c1ccccc1	C=CC(CC)[N-]C(=O)c1ccccc1	1462